Bond dissociation enthalpies of FC(F)(F)n1ccnc1 (calculated, isolated molecules, 298.15 K, ±0.5 kcal/mol)

bond	radicals formed	bond dissociation enthalpy (kcal/mol)
C-F	[F] (fluorine atom) + F[C](F)n1ccnc1	124.4
C-H	FC(F)(F)n1[c]cnc1 + [H] (hydrogen atom)	121.6
C-H	FC(F)(F)n1c[c]nc1 + [H] (hydrogen atom)	118.3
C-H	FC(F)(F)n1[c]ncc1 + [H] (hydrogen atom)	117.9
C-N	F[C](F)F + C1=CN=C[N]1	87.8